Calculated electron affinities of radicals (gas phase, 298.15 K, from a machine-learned potential, ±2 kJ/mol):

radical: anion | electron affinity (kJ/mol)
COC(=O)[CH]CCCCO: COC(=O)[CH-]CCCCO | 194.5
COC(=O)CCCCC[O]: COC(=O)CCCCC[O-] | 208.2